Bonds broken and formed, calculated (isolated molecules, 298.15 K, bond dissociation enthalpies in kcal/mol, from a machine-learned potential, ±0.5 kcal/mol)

CC(=O)C=C=Cc1ccco1 + hydrogen chloride, Cl -> ClC=C=Cc1ccco1 + acetaldehyde, CC=O: ΔH 18.9 kcal/mol
  broken: C-C in CC(=O)C=C=Cc1ccco1 67.4, Cl-H in hydrogen chloride, Cl 103.0
  formed: C-Cl in ClC=C=Cc1ccco1 62.4, C-H in acetaldehyde, CC=O 89.1

CC(=O)NC=C=CC(N)=O + methane, C -> acetamide, CC(N)=O + C=C=CNC(C)=O: ΔH 5.8 kcal/mol
  broken: C-C in CC(=O)NC=C=CC(N)=O 74.5, C-H in methane, C 104.7
  formed: C-C in acetamide, CC(N)=O 87.7, C-H in C=C=CNC(C)=O 85.7

CC(=O)NC=C=CCO + hydrogen chloride, Cl -> acetyl chloride, CC(=O)Cl + NC=C=CCO: ΔH 14.1 kcal/mol
  broken: C-N in CC(=O)NC=C=CCO 84.0, Cl-H in hydrogen chloride, Cl 103.0
  formed: C-Cl in acetyl chloride, CC(=O)Cl 84.2, N-H in NC=C=CCO 88.7